Conformers (computed, gas phase, atoms numbered as in the SMILES, hydrogens last, ±0.4 kJ/mol)

NCC(=C=O)c1ccc(F)cc1

conformer	shape	energy above the lowest (kJ/mol)
1	H13-N1-C2-C3 62°; N1-C2-C3-C4 -112°; C2-C3-C6-C7 -168°	0.0
2	H13-N1-C2-C3 -61°; N1-C2-C3-C4 109°; C2-C3-C6-C7 15°	1.7
3	H13-N1-C2-C3 -60°; N1-C2-C3-C4 2°; C2-C3-C6-C7 -1°	4.6
4	H13-N1-C2-C3 -174°; N1-C2-C3-C4 -105°; C2-C3-C6-C7 11°	6.2

CSc1ccc(C(C)C)o1

conformer	shape	energy above the lowest (kJ/mol)
1	C1-S2-C3-C4 112°; C5-C6-C7-C8 -3°	0.0
2	C1-S2-C3-C4 -111°; C5-C6-C7-C8 -117°	1.0
3	C1-S2-C3-C4 0°; C5-C6-C7-C8 116°	6.5
4	C1-S2-C3-C4 -180°; C5-C6-C7-C8 -118°	10.6
5	C1-S2-C3-C4 1°; C5-C6-C7-C8 -63°	12.2

Cc1ccc([C@H]2CN2)cc1

conformer	shape	energy above the lowest (kJ/mol)
1	C4-C5-C6-C7 -53°	0.0
2	C4-C5-C6-C7 -128°	7.3

CC[C@](C)(CO)n1nc(NN)nc1S(N)(=O)=O

conformer	shape	energy above the lowest (kJ/mol)
1	C1-C2-C3-C4 61°; C2-C3-C5-O6 -174°; C3-C5-O6-H28 103°; C2-C3-N7-N8 -92°; N8-C9-N10-N11 -18°; hydrogen bond O6-H···O16 2.00 Å	0.0
2	C1-C2-C3-C4 -168°; C2-C3-C5-O6 -179°; C3-C5-O6-H28 73°; C2-C3-N7-N8 104°; N8-C9-N10-N11 19°; hydrogen bond O6-H···N8 2.13 Å	0.7
3	C1-C2-C3-C4 70°; C2-C3-C5-O6 -54°; C3-C5-O6-H28 -73°; C2-C3-N7-N8 130°; N8-C9-N10-N11 -19°; hydrogen bond O6-H···N8 2.17 Å	2.6
4	C1-C2-C3-C4 -177°; C2-C3-C5-O6 169°; C3-C5-O6-H28 102°; C2-C3-N7-N8 -72°; N8-C9-N10-N11 155°; hydrogen bond O6-H···O16 1.90 Å	5.6
5	C1-C2-C3-C4 -55°; C2-C3-C5-O6 -37°; C3-C5-O6-H28 -53°; C2-C3-N7-N8 -148°; N8-C9-N10-N11 18°; hydrogen bond O6-H···O16 1.93 Å	8.6